Bonds broken and formed (calculated, isolated molecules, 298.15 K, bond dissociation enthalpies in kcal/mol, from a machine-learned potential, ±0.5 kcal/mol)

C#CCC=NCC#N + OO (hydrogen peroxide) → C#CCC=NO + N#CCO; broken N-C in C#CCC=NCC#N 65.6, O-O in OO (hydrogen peroxide) 50.1; formed N-O in C#CCC=NO 62.6, C-O in N#CCO 83.3; ΔH 115.7 - 145.9 = -30.2 kcal/mol